# Proton affinities (calculated, gas phase, 298.15 K, from a machine-learned potential, ±2 kJ/mol)

## CC(=O)N1CCOCC1

| ion formed | atom | proton affinity (kJ/mol) |
| --- | --- | --- |
| CC(=[OH+])N1CCOCC1 | O | 908 |
| CC(=O)N1CC[OH+]CC1 | O | 795 |

## CC(=O)Oc1ccc2ccc(OC(C)=O)nc2c1

| ion formed | atom | proton affinity (kJ/mol) |
| --- | --- | --- |
| CC(=O)Oc1ccc2ccc(OC(C)=O)[nH+]c2c1 | N | 968 |
| CC(=O)Oc1ccc2ccc(OC(C)=[OH+])cc2n1 | O | 843 |
| CC(=O)Oc1ccc2ccc([OH+]C(C)=O)cc2n1 | O | 763 |

## CC(=O)NCN=CCC1CC1

| ion formed | atom | proton affinity (kJ/mol) |
| --- | --- | --- |
| CC(=O)NC[NH+]=CCC1CC1 | N | 971 |
| CC(=[OH+])NCN=CCC1CC1 | O | 947 |